Calculated conformers (gas phase, atoms numbered as in the SMILES, hydrogens last, from a machine-learned potential, ±0.4 kJ/mol)

**CO[C@H]1CCC[C@H]2OC[C@@H](C(C)(C)C)[C@H]21**

| conformer | shape | ΔE (kJ/mol) |
| --- | --- | --- |
| 1 | C1-O2-C3-C4 68°; C9-C10-C11-C12 -61°; O2 on C3 axial; O8 on C7 axial; C10 on C15 equatorial | 0.00 |
| 2 | C1-O2-C3-C4 72°; C9-C10-C11-C12 57° | 11.64 |
| 3 | C1-O2-C3-C4 76°; C9-C10-C11-C12 178° | 25.41 |
| 4 | C1-O2-C3-C4 -32°; C9-C10-C11-C12 -178°; O2 on C3 axial; O8 on C7 axial; C10 on C15 equatorial | 26.20 |

**CO[C@H]1CCC[C@H]2OC[C@@H](C(C)(C)C)[C@@H]21**

| conformer | shape | ΔE (kJ/mol) |
| --- | --- | --- |
| 1 | C1-O2-C3-C4 74°; C9-C10-C11-C12 55°; O2 on C3 equatorial; O8 on C7 equatorial; C10 on C15 equatorial | 0.00 |
| 2 | C1-O2-C3-C4 79°; C9-C10-C11-C12 -41°; O2 on C3 equatorial; O8 on C7 equatorial; C10 on C15 equatorial | 0.44 |
| 3 | C1-O2-C3-C4 77°; C9-C10-C11-C12 -48° | 12.86 |
| 4 | C1-O2-C3-C4 -44°; C9-C10-C11-C12 59°; O2 on C3 equatorial; O8 on C7 equatorial; C10 on C15 equatorial | 13.22 |

**CO[C@H]1CCCC[C@H](C[C@H]2CCC[C@H]2OC)C1**

| conformer | shape | ΔE (kJ/mol) |
| --- | --- | --- |
| 1 | C1-O2-C3-C4 65°; C7-C8-C9-C10 175°; C8-C9-C10-C11 -176°; C13-C14-O15-C16 -82° | 0.00 |
| 2 | C1-O2-C3-C4 80°; C7-C8-C9-C10 170°; C8-C9-C10-C11 -178°; C13-C14-O15-C16 -79° | 1.48 |
| 3 | C1-O2-C3-C4 79°; C7-C8-C9-C10 70°; C8-C9-C10-C11 61°; C13-C14-O15-C16 -145° | 5.07 |
| 4 | C1-O2-C3-C4 -60°; C7-C8-C9-C10 177°; C8-C9-C10-C11 -176°; C13-C14-O15-C16 -80° | 5.58 |
| 5 | C1-O2-C3-C4 162°; C7-C8-C9-C10 -53°; C8-C9-C10-C11 169°; C13-C14-O15-C16 -80° | 6.67 |